Molecules in contact (calculated, gas phase, best geometry found, against the relaxed molecules far apart, ±0.1 kcal/mol)

| pair | interaction energy (kcal/mol) |
| --- | --- |
| CC=O (acetaldehyde) with N#N (nitrogen) | -1.1 |
| c1cnc[nH]1 with [H][H] (hydrogen) | -1.1 |
| C1CO1 (ethylene oxide) with S=C=S (carbon disulfide) | -2.1 |
| ClCCCl with CCl (chloromethane) | -3.4 |
| C[SiH2]SC with Fc1ccccc1 (fluorobenzene) | -3.8 |
| CBNC(C)=O with C=C (ethylene) | -4.4 |
| C[S@@](=O)CCCl with c1ccoc1 (furan) | -4.8 |
| O=C/C=C/CF with OC=O | -5.2 |
| CCO (ethanol) with c1cc[nH]c1 (pyrrole) | -6.5 |
| C[S@@](=O)C#[N+][O-] with C1CCOC1 (tetrahydrofuran) | -7.5 |
| S[C@@H]1CCN1 with Cl (hydrogen chloride) | -8.3 |
| NCCC(N)=S with CC(N)=O (acetamide) | -9.5 |